## Conformers (computed, isolated molecules, atoms numbered as in the SMILES, hydrogens last, ±0.004 eV)

### CN1CCCC[C@H](Br)C[C@H]1C(=O)N[C@@H]1CCCc2ncnnc21

conformer: shape | ΔE (eV)
1: C9-C10-C11-O12 -34°; C10-C11-N13-C14 -172°; C11-N13-C14-C15 -81°; hydrogen bond N13-H···N2 2.14 Å | 0.000
2: C9-C10-C11-O12 -69°; C10-C11-N13-C14 -164°; C11-N13-C14-C15 -81° | 0.007
3: C9-C10-C11-O12 -76°; C10-C11-N13-C14 -160°; C11-N13-C14-C15 -85° | 0.029
4: C9-C10-C11-O12 -73°; C10-C11-N13-C14 -173°; C11-N13-C14-C15 -77° | 0.063
5: C9-C10-C11-O12 76°; C10-C11-N13-C14 -173°; C11-N13-C14-C15 -75° | 0.099

### CN1CCCC[C@H](Br)C[C@@H]1C(=O)N[C@H]1CCCc2ncnnc21

1: C9-C10-C11-O12 23°; C10-C11-N13-C14 176°; C11-N13-C14-C15 122°; hydrogen bond N13-H···N2 2.16 Å | 0.000
2: C9-C10-C11-O12 28°; C10-C11-N13-C14 -162°; C11-N13-C14-C15 -75° | 0.005
3: C9-C10-C11-O12 18°; C10-C11-N13-C14 177°; C11-N13-C14-C15 123° | 0.019
4: C9-C10-C11-O12 -82°; C10-C11-N13-C14 175°; C11-N13-C14-C15 74° | 0.053
5: C9-C10-C11-O12 170°; C10-C11-N13-C14 -173°; C11-N13-C14-C15 -72° | 0.119

### CN1CCCC[C@H](Br)C[C@@H]1C(=O)N[C@@H]1CCCc2ncnnc21

1: C9-C10-C11-O12 67°; C10-C11-N13-C14 -171°; C11-N13-C14-C15 -78°; hydrogen bond N13-H···N2 2.12 Å | 0.000
2: C9-C10-C11-O12 -93°; C10-C11-N13-C14 -167°; C11-N13-C14-C15 -78° | 0.001
3: C9-C10-C11-O12 79°; C10-C11-N13-C14 -175°; C11-N13-C14-C15 -141°; hydrogen bond N13-H···N2 2.15 Å | 0.081
4: C9-C10-C11-O12 -38°; C10-C11-N13-C14 -176°; C11-N13-C14-C15 -74° | 0.115
5: C9-C10-C11-O12 -58°; C10-C11-N13-C14 -178°; C11-N13-C14-C15 -75° | 0.137

### CC(=O)NCOCOCB(O)O

1: C1-C2-N4-C5 -177°; C2-N4-C5-O6 -89°; N4-C5-O6-C7 -58°; C5-O6-C7-O8 -59°; O6-C7-O8-C9 -65°; hydrogen bond O11-H···O8 2.16 Å | 0.000
2: C1-C2-N4-C5 -179°; C2-N4-C5-O6 -87°; N4-C5-O6-C7 -60°; C5-O6-C7-O8 -61°; O6-C7-O8-C9 -65°; hydrogen bond O11-H···O8 2.17 Å | 0.001
3: C1-C2-N4-C5 177°; C2-N4-C5-O6 -93°; N4-C5-O6-C7 75°; C5-O6-C7-O8 169°; O6-C7-O8-C9 -69°; hydrogen bond O11-H···O8 2.15 Å | 0.006
4: C1-C2-N4-C5 -10°; C2-N4-C5-O6 -71°; N4-C5-O6-C7 -61°; C5-O6-C7-O8 -65°; O6-C7-O8-C9 176°; hydrogen bond O12-H···O8 2.16 Å | 0.206

### CC(=O)CC(C)=S

1: C1-C2-C4-C5 -94°; C2-C4-C5-C6 -83° | 0.000
2: C1-C2-C4-C5 -168°; C2-C4-C5-C6 -75° | 0.037
3: C1-C2-C4-C5 46°; C2-C4-C5-C6 -102° | 0.125

### C[S@](=O)CC(=C=O)C1CCC1

1: C1-S2-C4-C5 62°; S2-C4-C5-C6 -106°; C4-C5-C8-C9 65° | 0.000
2: C1-S2-C4-C5 -74°; S2-C4-C5-C6 94°; C4-C5-C8-C9 -60° | 0.012
3: C1-S2-C4-C5 56°; S2-C4-C5-C6 -113°; C4-C5-C8-C9 154° | 0.015
4: C1-S2-C4-C5 175°; S2-C4-C5-C6 103°; C4-C5-C8-C9 -172° | 0.023